# Reaction thermochemistry (calculated, gas phase, 298.15 K, ±1.2 kcal/mol)

{"reaction": "OCCc1c(CO)ccnc1C(O)c1ccc2cnnnc2c1 + chlorine, ClCl = OCc1ccnc(C(O)c2ccc3cnnnc3c2)c1C(Cl)CO + hydrogen chloride, Cl", "type": "chlorination of a saturated carbon", "reaction_enthalpy_kcal_per_mol": -26.9}
{"reaction": "OCCc1c(CO)ccnc1C(O)c1ccc2cnnnc2c1 + chlorine, ClCl = OCc1ccnc(C(O)c2ccc3cnnnc3c2)c1CC(O)Cl + hydrogen chloride, Cl", "type": "chlorination of a saturated carbon", "reaction_enthalpy_kcal_per_mol": -35.0}
{"reaction": "OCCc1c(CO)ccnc1C(O)c1ccc2cnnnc2c1 = O=CCc1c(CO)ccnc1C(O)c1ccc2cnnnc2c1 + hydrogen, [H][H]", "type": "loss of hydrogen from the alcohol", "reaction_enthalpy_kcal_per_mol": 15.6}
{"reaction": "OCCc1c(CO)ccnc1C(O)c1ccc2cnnnc2c1 + methane, C = Cc1ccc2cnnnc2c1 + OCCc1c(CO)ccnc1CO", "type": "exchange of groups with methane", "reaction_enthalpy_kcal_per_mol": 5.0}